Tautomeric equilibria (computed, gas phase, 298.15 K, ±0.3 to 0.7 kcal/mol)

tautomer A                  tautomer B                     ΔH (A to B) (kcal/mol)  ΔG (A to B) (kcal/mol)  B at equilibrium (%)
N#CCCC(=O)CO                N#CCCC(O)C=O                   4.0                     4.6                     <1
N#CCCC(=O)CO                N#CCCC(O)=CO                   8.5                     8.8                     <1
N#CCCC(=O)CO                N#CCC=C(O)CO                   11.1                    11.6                    <1
C=CC(CF)OC(=O)CC=O          C=CC(CF)OC(=O)C=CO             -3.4                    -2.1                    97
NC1CC(=O)N1                 NC1CC(O)=N1                    15.3                    15.5                    <1
NC1CC(=O)N1                 NC1C=C(O)N1                    30.9                    31.1                    <1
CP(C)c1nccnc1CCCc1c[nH]nn1  CP(C)C1=NC=CNC1=CCCc1cnn[nH]1  20.4                    19.7                    <1
CP(C)c1nccnc1CCCc1c[nH]nn1  CP(C)c1nccnc1CCCc1cn[nH]n1     -2.9                    -3.0                    >99
CP(C)c1nccnc1CCCc1c[nH]nn1  CP(C)c1nccnc1CCCc1cnn[nH]1     -2.5                    -2.4                    98
CP(C)c1nccnc1CCCc1c[nH]nn1  CP(C)C1=NC=CNC1=CCCc1cn[nH]n1  15.2                    14.6                    <1
c1cc2c3c(ncc2[nH]1)CCCC3    c1cc2c3c([nH]cc-2n1)CCCC3      10.2                    10.3                    <1
CSCC(=O)N(C)CC1CC1          CSC=C(O)N(C)CC1CC1             17.4                    18.0                    <1
O=C(O)c1cccc2cc[nH]c12      O=C(O)C1C=CC=C2C=CN=C21        40.1                    39.8                    <1
O=NOc1ncccc1S               O=NOC1=NC=CCC1=S               29.0                    28.8                    <1
COc1ccc(CC(=O)F)cc1         COc1ccc(C=C(O)F)cc1            20.2                    20.7                    <1
C=CCC1CCC(=O)N1             C=CCC1CC=C(O)N1                26.4                    26.6                    <1
C=CCC1CCC(=O)N1             C=CCC1CCC(O)=N1                11.9                    12.2                    <1
CC(=O)NC[SiH2]CO            CC(O)=NC[SiH2]CO               15.7                    15.8                    <1
CC(=O)NC[SiH2]CO            C=C(O)NC[SiH2]CO               27.7                    27.5                    <1
CCC(=O)C(=O)O               CC=C(O)C(=O)O                  3.1                     3.2                     <1